A relaxed molecule, calculated positions (Å). Atoms in the order of the SMILES, hydrogens last

C=C[C@@](O)(CC(N)=O)OC

Bonds of each atom but hydrogen, with their lengths:
C1: C2 1.331, H11 1.079, H12 1.080
C2: C1 1.331, C3 1.505, H13 1.083
C3: C2 1.505, O4 1.390, C5 1.531, O9 1.421
O4: C3 1.390, H14 0.973
C5: C3 1.531, C6 1.512, H15 1.088, H16 1.090
C6: C5 1.512, N7 1.352, O8 1.224
N7: C6 1.352, H17 1.003, H18 1.002
O8: C6 1.224
O9: C3 1.421, C10 1.419
C10: O9 1.419, H19 1.088, H20 1.086, H21 1.092

Double bonds: C1=C2, C6=O8

Angles: C1–C2–C3 124°, C2–C3–O4 109°, C2–C3–C5 110°, C2–C3–O9 110°, O4–C3–C5 111°, O4–C3–O9 112°, C5–C3–O9 104°, C3–C5–C6 110°, C5–C6–N7 117°, C5–C6–O8 121°, N7–C6–O8 122°, C3–O9–C10 114°

atom x y z
C1 -2.196 -0.838 -1.670
C2 -1.324 0.067 -1.233
C3 -0.293 -0.192 -0.168
O4 -0.528 -1.436 0.405
C5 1.117 -0.105 -0.758
C6 2.145 -0.322 0.329
N7 3.114 0.614 0.442
O8 2.116 -1.314 1.046
O9 -0.315 0.853 0.795
C10 -1.510 0.909 1.558
H11 -2.207 -1.835 -1.257
H12 -2.909 -0.593 -2.444
H13 -1.310 1.071 -1.639
H14 0.300 -1.695 0.846
H15 1.245 0.858 -1.247
H16 1.229 -0.896 -1.499
H17 3.742 0.538 1.221
H18 3.014 1.503 -0.010
H19 -1.646 -0.001 2.138
H20 -1.404 1.759 2.226
H21 -2.382 1.056 0.918